Calculated electron affinities of radicals (gas phase, 298.15 K, from a machine-learned potential, ±2 kJ/mol)

radical: anion | electron affinity (kJ/mol)
COC(=O)N1CCO[C](C#N)C1: COC(=O)N1CCO[C-](C#N)C1 | 159
[CH2]C(=O)Nc1cccc(NC)c1: [CH2-]C(=O)Nc1cccc(NC)c1 | 180
C[N]c1cccc(NC(C)=O)c1: C[N-]c1cccc(NC(C)=O)c1 | 185
[CH2]C(=O)NCOc1cccc(Br)c1: [CH2-]C(=O)NCOc1cccc(Br)c1 | 207
CC(CC[O])CCc1ccccc1: CC(CC[O-])CCc1ccccc1 | 212
CO[CH]C(=O)N=CC(F)F: CO[CH-]C(=O)N=CC(F)F | 213
CNc1cccc([N]C(C)=O)c1: CNc1cccc([N-]C(C)=O)c1 | 247
CC(=O)[N]COc1cccc(Br)c1: CC(=O)[N-]COc1cccc(Br)c1 | 323